**Conformers of O=C(O)N1[C@@H](C(F)F)N[C@@H]2OCCC[C@]23CCC[C@@H]13 (calculated, gas phase, atoms numbered as in the SMILES, hydrogens last, ±0.1 kcal/mol)**

| conformer | shape | relative energy (kcal/mol) |
| --- | --- | --- |
| 1 | O1-C2-O3-H20 1°; O1-C2-N4-C5 -7°; N4-C5-C6-F7 170°; N9 on C10 equatorial; C16 on C15 axial; C19 on C15 equatorial | 0.00 |
| 2 | O1-C2-O3-H20 2°; O1-C2-N4-C5 172°; N4-C5-C6-F7 47°; N9 on C10 equatorial; C16 on C15 axial; C19 on C15 equatorial | 2.28 |
| 3 | O1-C2-O3-H20 2°; O1-C2-N4-C5 170°; N4-C5-C6-F7 -168°; N9 on C10 equatorial; C16 on C15 axial; C19 on C15 equatorial | 2.32 |
| 4 | O1-C2-O3-H20 0°; O1-C2-N4-C5 -7°; N4-C5-C6-F7 48° | 3.04 |